Computed bond dissociation enthalpies (isolated molecules, 298.15 K, machine-learned potential, ±3 kJ/mol)

O=C(Nc1cncnc1)c1ccc2c(c1)CCC2

{"bond": "C-N", "radicals_formed": "O=[C]c1ccc2c(c1)CCC2 + [NH]c1cncnc1", "bond_dissociation_enthalpy_kj_per_mol": 348.8}
{"bond": "C-H", "radicals_formed": "O=C(Nc1cncnc1)c1ccc2c(c1)CC[CH]2 + [H]", "bond_dissociation_enthalpy_kj_per_mol": 361.6}
{"bond": "C-H", "radicals_formed": "O=C(Nc1cncnc1)c1ccc2c(c1)[CH]CC2 + [H]", "bond_dissociation_enthalpy_kj_per_mol": 365.9}
{"bond": "N-H", "radicals_formed": "O=C([N]c1cncnc1)c1ccc2c(c1)CCC2 + [H]", "bond_dissociation_enthalpy_kj_per_mol": 403.6}
{"bond": "C-H", "radicals_formed": "O=C(Nc1cncnc1)c1ccc2c(c1)C[CH]C2 + [H]", "bond_dissociation_enthalpy_kj_per_mol": 406.7}
{"bond": "C-C", "radicals_formed": "O=[C]Nc1cncnc1 + [c]1ccc2c(c1)CCC2", "bond_dissociation_enthalpy_kj_per_mol": 429.7}
{"bond": "C-H", "radicals_formed": "O=C(Nc1[c]ncnc1)c1ccc2c(c1)CCC2 + [H]", "bond_dissociation_enthalpy_kj_per_mol": 440.3}
{"bond": "C-N", "radicals_formed": "[NH]C(=O)c1ccc2c(c1)CCC2 + [c]1cncnc1", "bond_dissociation_enthalpy_kj_per_mol": 454.4}
{"bond": "C-H", "radicals_formed": "O=C(Nc1cn[c]nc1)c1ccc2c(c1)CCC2 + [H]", "bond_dissociation_enthalpy_kj_per_mol": 459.3}
{"bond": "C-H", "radicals_formed": "O=C(Nc1cncnc1)c1[c]c2c(cc1)CCC2 + [H]", "bond_dissociation_enthalpy_kj_per_mol": 460.2}
{"bond": "C-H", "radicals_formed": "O=C(Nc1cncnc1)c1[c]cc2c(c1)CCC2 + [H]", "bond_dissociation_enthalpy_kj_per_mol": 460.8}
{"bond": "C-H", "radicals_formed": "O=C(Nc1cncnc1)c1c[c]c2c(c1)CCC2 + [H]", "bond_dissociation_enthalpy_kj_per_mol": 472.0}

O=C(Nc1cnco1)c1cccc2ccncc12

{"bond": "C-N", "radicals_formed": "O=[C]c1cccc2ccncc12 + [NH]c1cnco1", "bond_dissociation_enthalpy_kj_per_mol": 302.4}
{"bond": "N-H", "radicals_formed": "O=C([N]c1cnco1)c1cccc2ccncc12 + [H]", "bond_dissociation_enthalpy_kj_per_mol": 364.0}
{"bond": "C-C", "radicals_formed": "O=[C]Nc1cnco1 + [c]1cccc2ccncc12", "bond_dissociation_enthalpy_kj_per_mol": 422.5}
{"bond": "C-H", "radicals_formed": "O=C(Nc1cnco1)c1cccc2ccn[c]c12 + [H]", "bond_dissociation_enthalpy_kj_per_mol": 428.2}
{"bond": "C-H", "radicals_formed": "O=C(Nc1cnco1)c1cccc2c[c]ncc12 + [H]", "bond_dissociation_enthalpy_kj_per_mol": 454.8}
{"bond": "C-H", "radicals_formed": "O=C(Nc1cnco1)c1[c]ccc2ccncc12 + [H]", "bond_dissociation_enthalpy_kj_per_mol": 466.6}
{"bond": "C-H", "radicals_formed": "O=C(Nc1cnco1)c1c[c]cc2ccncc12 + [H]", "bond_dissociation_enthalpy_kj_per_mol": 473.2}
{"bond": "C-H", "radicals_formed": "O=C(Nc1cnco1)c1cccc2[c]cncc12 + [H]", "bond_dissociation_enthalpy_kj_per_mol": 474.8}
{"bond": "C-H", "radicals_formed": "O=C(Nc1cnco1)c1cc[c]c2ccncc12 + [H]", "bond_dissociation_enthalpy_kj_per_mol": 475.2}
{"bond": "C-N", "radicals_formed": "[NH]C(=O)c1cccc2ccncc12 + [c]1cnco1", "bond_dissociation_enthalpy_kj_per_mol": 490.0}
{"bond": "C-H", "radicals_formed": "O=C(Nc1cn[c]o1)c1cccc2ccncc12 + [H]", "bond_dissociation_enthalpy_kj_per_mol": 498.9}
{"bond": "C-H", "radicals_formed": "O=C(Nc1[c]nco1)c1cccc2ccncc12 + [H]", "bond_dissociation_enthalpy_kj_per_mol": 508.2}

O=C(Nc1cnncn1)N1CC(Br)CCC(Nc2nnns2)C1

{"bond": "C-Br", "radicals_formed": "O=C(Nc1cnncn1)N1C[CH]CCC(Nc2nnns2)C1 + [Br]", "bond_dissociation_enthalpy_kj_per_mol": 277.4}
{"bond": "C-N", "radicals_formed": "O=C(Nc1cnncn1)N1C[CH]CCC(Br)C1 + [NH]c1nnns1", "bond_dissociation_enthalpy_kj_per_mol": 337.1}
{"bond": "C-N", "radicals_formed": "O=[C]N1CC(Br)CCC(Nc2nnns2)C1 + [NH]c1cnncn1", "bond_dissociation_enthalpy_kj_per_mol": 369.9}
{"bond": "C-H", "radicals_formed": "O=C(Nc1cnncn1)N1[CH]C(Br)CCC(Nc2nnns2)C1 + [H]", "bond_dissociation_enthalpy_kj_per_mol": 371.3}
{"bond": "N-H", "radicals_formed": "O=C(Nc1cnncn1)N1CC(Br)CCC([N]c2nnns2)C1 + [H]", "bond_dissociation_enthalpy_kj_per_mol": 389.6}
{"bond": "C-H", "radicals_formed": "O=C(Nc1cnncn1)N1C[C](Nc2nnns2)CCC(Br)C1 + [H]", "bond_dissociation_enthalpy_kj_per_mol": 390.1}
{"bond": "C-H", "radicals_formed": "O=C(Nc1cnncn1)N1C[C](Br)CCC(Nc2nnns2)C1 + [H]", "bond_dissociation_enthalpy_kj_per_mol": 391.7}
{"bond": "C-N", "radicals_formed": "O=[C]Nc1cnncn1 + BrC1CCC(Nc2nnns2)C[N]C1", "bond_dissociation_enthalpy_kj_per_mol": 392.0}
{"bond": "C-H", "radicals_formed": "O=C(Nc1cnncn1)N1[CH]C(Nc2nnns2)CCC(Br)C1 + [H]", "bond_dissociation_enthalpy_kj_per_mol": 393.1}
{"bond": "C-H", "radicals_formed": "O=C(Nc1cnncn1)N1CC(Br)C[CH]C(Nc2nnns2)C1 + [H]", "bond_dissociation_enthalpy_kj_per_mol": 408.7}
{"bond": "C-H", "radicals_formed": "O=C(Nc1cnncn1)N1CC(Br)[CH]CC(Nc2nnns2)C1 + [H]", "bond_dissociation_enthalpy_kj_per_mol": 409.4}
{"bond": "N-H", "radicals_formed": "O=C([N]c1cnncn1)N1CC(Br)CCC(Nc2nnns2)C1 + [H]", "bond_dissociation_enthalpy_kj_per_mol": 423.4}
{"bond": "C-N", "radicals_formed": "[NH]C(=O)N1CC(Br)CCC(Nc2nnns2)C1 + [c]1cnncn1", "bond_dissociation_enthalpy_kj_per_mol": 444.5}
{"bond": "C-H", "radicals_formed": "O=C(Nc1cnn[c]n1)N1CC(Br)CCC(Nc2nnns2)C1 + [H]", "bond_dissociation_enthalpy_kj_per_mol": 451.3}
{"bond": "C-N", "radicals_formed": "[NH]C1CCC(Br)CN(C(=O)Nc2cnncn2)C1 + [c]1nnns1", "bond_dissociation_enthalpy_kj_per_mol": 456.4}
{"bond": "C-H", "radicals_formed": "O=C(Nc1[c]nncn1)N1CC(Br)CCC(Nc2nnns2)C1 + [H]", "bond_dissociation_enthalpy_kj_per_mol": 457.7}